Calculated positions (Å) and forces (eV/Å, ±0.009), distorted molecules. Atoms in the order of the SMILES, hydrogens last

**C=CCOC(=N)CCC#N**

Energy above the relaxed shape: 1.286 eV

atom,x (Å),y (Å),z (Å),Fx (eV/Å),Fy (eV/Å),Fz (eV/Å)
C1,1.378,0.396,-3.449,0.782,3.005,2.725
C2,1.576,0.601,-2.100,1.133,3.629,-3.431
C3,1.516,-0.387,-1.076,-0.498,4.399,2.940
O4,0.531,0.117,-0.123,-0.323,-1.072,1.823
C5,0.304,-0.745,1.006,-0.378,4.401,-3.324
N6,0.946,-1.784,1.096,0.459,-2.694,1.146
C7,-0.677,-0.068,1.882,-0.805,0.675,0.393
C8,-2.028,0.282,1.252,1.617,2.288,-1.464
C9,-2.950,0.945,2.158,-0.145,-0.500,-0.012
N10,-3.727,1.451,2.845,-0.007,0.135,0.161
H11,1.453,1.206,-4.211,-0.008,-0.841,0.899
H12,1.075,-0.537,-3.715,-0.744,-2.529,-1.188
H13,1.894,1.656,-1.784,-0.527,-1.626,-0.355
H14,2.386,-0.566,-0.542,1.914,-0.154,0.783
H15,1.160,-1.212,-1.395,-2.196,-5.999,-2.405
H16,0.575,-2.262,1.923,0.590,-0.211,-0.167
H17,-0.255,0.828,2.331,0.266,0.080,-0.233
H18,-0.938,-0.685,2.687,0.064,-1.204,1.361
H19,-1.824,1.019,0.424,-0.258,-0.667,0.667
H20,-2.421,-0.564,0.770,-0.939,-1.112,-0.318

**C=C[C@@H](N/C=C/S(C)(=O)=O)c1cccs1**

Energy above the relaxed shape: 1.404 eV

atom,x (Å),y (Å),z (Å),Fx (eV/Å),Fy (eV/Å),Fz (eV/Å)
C1,-1.679,-0.265,-3.525,-0.035,-0.013,0.023
C2,-2.099,-0.440,-2.275,-0.008,0.005,-0.002
C3,-1.304,-0.119,-1.034,-0.020,0.022,-0.026
N4,-1.231,-1.320,-0.223,0.070,0.094,0.154
C5,-0.854,-1.313,1.078,-0.122,-0.175,-0.208
C6,-0.450,-0.236,1.779,-0.045,-0.297,0.054
S7,-0.046,-0.444,3.447,-1.421,-5.823,1.409
C8,1.716,-0.293,3.484,0.125,-0.344,0.156
O9,-0.574,0.664,4.189,-0.160,0.031,0.266
O10,-0.432,-2.060,3.911,1.675,6.496,-2.024
C11,0.056,0.459,-1.308,0.025,0.001,0.015
C12,0.396,1.779,-1.411,-0.012,0.008,-0.003
C13,1.773,1.973,-1.711,-0.004,0.056,0.009
C14,2.447,0.792,-1.823,-0.005,-0.018,-0.007
S15,1.418,-0.554,-1.567,0.014,-0.018,-0.005
H16,-0.699,0.137,-3.741,0.022,0.010,-0.009
H17,-2.317,-0.516,-4.359,0.008,0.003,0.005
H18,-3.091,-0.837,-2.085,0.008,0.003,-0.003
H19,-1.862,0.636,-0.464,0.005,-0.010,-0.008
H20,-1.545,-2.182,-0.626,0.001,-0.032,0.005
H21,-0.895,-2.270,1.580,0.012,-0.015,0.102
H22,-0.363,0.766,1.387,0.035,0.044,0.111
H23,1.995,0.673,3.071,-0.134,0.029,-0.023
H24,2.152,-1.105,2.910,-0.028,-0.003,0.026
H25,2.009,-0.356,4.530,-0.004,-0.021,-0.009
H26,-0.316,2.581,-1.274,0.003,0.000,-0.003
H27,2.238,2.940,-1.825,-0.010,-0.030,-0.002
H28,3.492,0.639,-2.029,0.008,-0.001,-0.001